Calculated positions (Å) and forces (eV/Å, ±0.009), distorted molecules. Atoms in the order of the SMILES, hydrogens last

## CNC(=O)CC(=O)OO

Energy above the relaxed shape: 0.497 eV

atom,x (Å),y (Å),z (Å),Fx (eV/Å),Fy (eV/Å),Fz (eV/Å)
C1,2.136,-1.223,-1.032,-1.564,0.311,-0.706
N2,0.883,-0.729,-0.400,2.285,-0.530,-0.008
C3,-0.077,-0.166,-1.131,-1.069,-1.437,-0.063
O4,-0.095,-0.126,-2.342,0.420,0.584,-0.619
C5,-1.370,0.151,-0.411,1.666,2.275,1.946
C6,-1.146,0.643,1.028,0.019,1.064,0.159
O7,-0.502,0.167,1.922,0.794,-1.789,0.346
O8,-1.680,1.843,1.290,-1.499,-0.047,-3.594
O9,-1.542,2.280,2.562,0.255,0.763,2.045
H10,2.987,-0.601,-0.859,0.354,0.574,0.390
H11,2.352,-2.220,-0.693,-0.026,-0.386,0.104
H12,1.939,-1.211,-2.112,0.137,-0.222,0.352
H13,0.803,-0.856,0.593,-0.343,0.350,0.065
H14,-1.993,-0.672,-0.351,-1.093,-1.858,-0.071
H15,-1.839,0.919,-0.970,-0.579,0.666,-0.418
H16,-0.967,1.609,2.963,0.246,-0.318,0.071

## CN(C)COCOCC#N

Energy above the relaxed shape: 0.269 eV

atom,x (Å),y (Å),z (Å),Fx (eV/Å),Fy (eV/Å),Fz (eV/Å)
C1,-0.082,-1.027,-2.513,-0.036,-0.020,0.010
N2,-0.182,-1.441,-1.125,-0.007,-0.061,-0.018
C3,-1.563,-1.495,-0.670,0.018,-0.006,-0.031
C4,0.666,-0.713,-0.260,-0.069,-0.024,-0.065
O5,0.314,0.694,-0.239,1.219,0.216,0.023
C6,1.370,1.485,0.273,-5.891,1.833,2.123
O7,1.426,1.368,1.707,0.802,-0.208,-0.329
C8,0.258,1.716,2.407,0.052,-0.012,-0.439
C9,-0.678,0.584,2.546,0.026,0.019,-0.023
N10,-1.395,-0.311,2.688,-0.010,-0.008,0.003
H11,-0.491,-0.026,-2.687,-0.001,0.007,-0.001
H12,-0.627,-1.736,-3.134,0.015,0.008,0.002
H13,0.963,-1.034,-2.821,0.012,-0.001,-0.005
H14,-2.071,-0.528,-0.757,-0.008,0.013,0.004
H15,-1.592,-1.803,0.372,-0.006,-0.004,0.011
H16,-2.104,-2.225,-1.270,0.005,0.006,0.011
H17,1.701,-0.788,-0.607,-0.034,-0.050,-0.001
H18,0.581,-1.110,0.751,-0.001,-0.012,0.008
H19,2.284,1.266,-0.084,3.136,-0.895,-1.161
H20,1.011,2.531,0.061,0.758,-0.821,-0.088
H21,-0.267,2.543,1.924,-0.027,0.021,-0.012
H22,0.557,2.027,3.406,0.042,-0.003,-0.022

## C=Cc1ccc(C2CCC2)s1

Energy above the relaxed shape: 0.409 eV

atom,x (Å),y (Å),z (Å),Fx (eV/Å),Fy (eV/Å),Fz (eV/Å)
C1,0.129,3.124,2.889,-0.003,-0.017,-0.028
C2,0.809,1.976,2.961,0.115,-0.129,0.084
C3,0.777,0.898,1.988,-1.612,2.075,-0.740
C4,1.404,-0.259,1.972,4.515,-1.904,5.395
C5,1.227,-1.136,0.946,-0.814,-0.820,-1.968
C6,0.352,-0.605,0.039,-0.311,-0.041,-0.506
C7,-0.131,-1.206,-1.230,-0.030,0.054,-0.014
C8,-0.001,-0.429,-2.565,0.007,-0.004,-0.018
C9,-1.335,-1.064,-3.009,-0.002,-0.027,-0.013
C10,-1.651,-1.312,-1.520,-0.013,0.012,0.021
S11,-0.179,0.959,0.551,-0.367,0.186,-0.416
H12,-0.527,3.346,2.058,0.000,-0.004,-0.001
H13,0.216,3.869,3.666,0.004,-0.021,-0.013
H14,1.456,1.793,3.811,0.004,-0.003,0.001
H15,2.129,-0.522,2.876,-1.550,0.561,-1.932
H16,1.678,-2.108,0.817,0.049,0.093,0.154
H17,0.329,-2.190,-1.335,0.008,-0.011,0.000
H18,0.890,-0.603,-3.164,-0.007,-0.002,0.001
H19,-0.113,0.642,-2.392,0.000,-0.002,0.007
H20,-2.026,-0.451,-3.581,-0.003,0.007,-0.004
H21,-1.168,-2.002,-3.537,-0.001,0.013,0.002
H22,-2.154,-2.233,-1.234,-0.002,-0.002,-0.010
H23,-2.179,-0.464,-1.083,0.012,-0.014,-0.006